# Computed bonds broken and formed (isolated molecules, 298.15 K, bond dissociation enthalpies in kJ/mol, ±2 kJ/mol)

O=CN(CBr)COC(F)(F)F + [H][H] → CBr + O=CNCOC(F)(F)F
Broken: C-N in O=CN(CBr)COC(F)(F)F 399.9, H-H in [H][H] 435.4
Formed: C-H in CBr 420.9, N-H in O=CNCOC(F)(F)F 463.0
ΔH = 835.3 - 883.9 = -48.6 kJ/mol

FCCOCBr + C → CCF + COCBr
Broken: C-C in FCCOCBr 376.6, C-H in C 438.0
Formed: C-C in CCF 388.2, C-H in COCBr 411.6
ΔH = 814.6 - 799.8 = 14.8 kJ/mol

CC(CC[N+](=O)[O-])C(F)(F)F + Cl → CC(Cl)CC[N+](=O)[O-] + FC(F)F
Broken: C-C in CC(CC[N+](=O)[O-])C(F)(F)F 414.3, Cl-H in Cl 431.1
Formed: C-Cl in CC(Cl)CC[N+](=O)[O-] 357.7, C-H in FC(F)F 446.1
ΔH = 845.4 - 803.8 = 41.6 kJ/mol